Geometry, computed (gas phase, Å, at the energy minimum)

COC(=O)COc1nnc(C(F)F)c([P@](C)CN[C@@H](O)N(C)C)n1, C12H20F2N5O4P

44
COC(=O)COc1nnc(C(F)F)c([P@](C)CN[C@@H](O)N(C)C)n1 C12H20F2N5O4P
H -3.180 -1.150 -2.104
H -0.431 3.223 4.505
C -0.121 0.422 -1.748
H 1.885 2.453 -1.931
C 1.326 -1.247 -2.191
H 1.049 4.000 -1.638
C -2.605 3.433 3.079
N -0.471 1.037 1.245
P -0.450 2.175 -1.220
H 2.306 -3.390 -3.324
C 0.335 1.951 0.449
C 2.420 -5.896 -0.331
H 0.737 3.103 -3.123
H 1.324 1.515 0.301
H -2.246 2.051 1.011
C -2.614 -0.250 -1.878
C -0.660 2.325 3.934
O 2.241 -3.268 -0.180
H -3.283 2.841 3.705
N -1.388 2.714 2.737
H 0.286 1.856 3.667
H 1.395 -5.753 -0.001
H 2.576 -6.911 -0.675
N 1.137 0.039 -1.884
H -3.131 3.710 2.166
F -2.966 0.724 -2.752
H -1.225 1.638 4.571
C 0.954 3.000 -2.061
O 2.608 -1.594 -2.316
H 3.098 -5.654 0.483
H 3.933 -3.047 -2.696
C -1.651 1.631 1.827
H 0.081 0.596 1.969
F -2.967 0.185 -0.637
C -1.142 -0.532 -1.957
H 0.445 2.940 0.907
H -2.343 4.345 3.614
O 2.690 -5.060 -1.465
N 0.395 -2.170 -2.390
C 2.550 -3.753 -1.233
C 2.868 -2.974 -2.492
N -0.872 -1.787 -2.272
O -2.370 0.609 2.490
H -2.526 -0.080 1.838

Rotational constants (GHz): 0.307, 0.122, 0.111

COC(=O)COc1nnnn1CC(=O)c1sncc1Br, C9H8BrN5O4S

28
COC(=O)COc1nnnn1CC(=O)c1sncc1Br C9H8BrN5O4S
S 0.160 -1.996 -2.150
H 3.369 -1.562 -0.941
N -0.533 -0.534 3.277
C -1.384 -2.182 1.674
H -1.825 2.430 0.135
C -1.163 0.326 1.390
H 1.381 4.247 -2.405
C 1.434 3.278 -1.926
H 2.094 3.307 -1.064
N -0.764 1.322 2.137
O 0.092 2.985 -1.505
H -2.438 -2.369 1.870
H -0.775 -2.844 2.289
N -1.025 -0.833 2.046
H 1.779 2.518 -2.621
C -1.155 -2.483 0.198
C -0.046 1.815 -0.883
C 2.310 -1.734 -1.060
C 0.138 -2.182 -0.448
N 1.766 -1.690 -2.256
O -1.665 0.360 0.161
H -2.110 1.561 -1.392
O 0.839 1.032 -0.670
C -1.496 1.609 -0.498
O -2.057 -2.969 -0.449
Br 2.031 -2.143 1.770
C 1.422 -2.008 0.009
N -0.381 0.740 3.312

Rotational constants (GHz): 0.314, 0.251, 0.214

COC(=O)C[P@](C)[C@H]1C[C@H]([P@](C)CF)CSCN1, C11H22FNO2P2S

40
COC(=O)C[P@](C)[C@H]1C[C@H]([P@](C)CF)CSCN1 C11H22FNO2P2S
N -0.825 0.983 -0.135
P -0.026 -0.440 -2.429
H -1.439 1.568 -2.566
C -1.351 0.627 -3.103
H -1.309 -3.431 4.084
H 1.075 -1.876 -0.308
H -0.768 -4.711 1.653
H 1.655 4.609 -2.021
H 1.446 -1.695 2.044
H -2.509 0.188 0.737
C 1.391 2.013 -2.063
H 1.654 -0.267 0.081
H -0.999 -1.713 4.323
H -2.293 0.085 -3.025
C -0.672 -2.600 3.784
H 0.745 -0.037 3.495
H -0.051 1.611 0.036
H -1.154 0.816 -4.158
P -0.883 -2.312 1.985
H 0.361 -2.832 4.041
H 1.119 0.865 2.039
H 0.352 4.821 -3.227
H 2.316 0.122 -2.203
C 0.439 0.124 2.461
F 1.151 -4.133 1.856
H -1.246 -0.990 -0.492
S -1.206 0.852 2.656
C 0.793 -0.936 0.174
H -2.346 1.944 0.900
C 1.474 0.644 -2.653
H -0.064 -3.851 0.274
H 1.633 0.708 -3.728
C -0.131 -3.875 1.362
C -0.382 -0.324 -0.596
C -1.804 0.999 0.909
O 1.706 2.302 -0.930
C 0.713 4.221 -2.399
C 0.556 -1.182 1.668
O 0.895 2.903 -2.932
H -0.016 4.201 -1.593

Rotational constants (GHz): 0.522, 0.191, 0.166

COC(=O)C[P@](C)[C@H]1C[C@@H]([P@](C)CF)CSCN1, C11H22FNO2P2S

40
COC(=O)C[P@](C)[C@H]1C[C@@H]([P@](C)CF)CSCN1 C11H22FNO2P2S
H -1.546 1.821 -1.372
H 1.392 0.731 4.359
O -0.062 -1.790 -1.757
C -0.832 0.881 0.274
H -4.497 -0.131 -0.197
C -3.596 0.464 -0.346
H 0.851 -0.452 0.034
N -0.819 1.150 -1.167
H -0.975 1.811 0.841
H 2.862 1.214 -0.367
H 3.010 2.594 0.713
C 0.422 1.610 -1.740
P -2.275 -0.198 0.742
C 1.844 -0.149 3.899
C 2.294 1.913 0.252
H 0.149 -0.443 1.631
C -1.238 -1.680 -1.506
S 1.304 2.939 -0.859
H 2.534 -0.600 4.614
F 0.827 -1.078 3.667
H 2.160 -1.849 1.558
H 1.117 0.776 -1.839
H -1.056 -2.135 -4.074
H 0.213 1.990 -2.739
H -1.139 -2.320 0.499
H -2.769 -2.350 -0.185
C -1.840 -1.782 -0.136
O -2.176 -1.486 -2.448
C 3.074 -1.263 1.630
C -1.650 -1.280 -3.761
H 3.809 -1.818 2.212
H -3.822 1.485 -0.033
H 3.484 -1.116 0.631
H -1.027 -0.389 -3.771
H -2.512 -1.155 -4.406
P 2.813 0.370 2.424
H 1.041 1.904 1.982
C 1.521 1.161 1.336
H -3.333 0.445 -1.400
C 0.444 0.205 0.805

Rotational constants (GHz): 0.413, 0.222, 0.189

COC(=O)C[P@](C)C1CC1, C7H13O2P

23
COC(=O)C[P@](C)C1CC1 C7H13O2P
C -1.456 -0.642 0.431
H -1.902 -0.079 1.249
H 0.871 1.256 0.587
H 1.292 3.493 -0.425
C 0.304 3.078 -0.548
H -2.188 -1.334 0.022
H 0.579 0.328 -2.651
C 1.008 -3.333 0.750
C -0.561 2.938 0.665
H -0.163 3.257 1.615
H -0.182 3.317 -1.483
C 0.053 1.709 0.041
P -1.035 0.606 -0.887
O -0.157 -2.597 0.364
C 0.211 -0.327 -1.862
H 1.907 -2.779 0.495
H 0.961 -4.264 0.198
H 0.999 -3.519 1.821
C -0.264 -1.385 0.940
O 0.546 -0.959 1.727
H -0.255 -1.195 -2.327
H -1.624 3.087 0.538
H 1.057 -0.657 -1.258

Rotational constants (GHz): 2.147, 0.675, 0.619

COC(=O)C[P@](C)[C@H]1NC[C@H](Cl)[C@](O)(C=O)[C@H](P(C)C)CN1, C13H25ClN2O4P2

47
COC(=O)C[P@](C)[C@H]1NC[C@H](Cl)[C@](O)(C=O)[C@H](P(C)C)CN1 C13H25ClN2O4P2
C -1.226 3.483 -1.308
O 0.609 -3.420 -1.456
C 1.166 -0.419 2.306
H -1.313 -0.535 -0.304
H -2.450 3.782 2.233
H -1.691 -2.611 -2.375
P 2.919 -1.171 -1.038
H 0.818 -1.604 0.104
C 2.257 -2.033 -2.540
H 2.208 -1.325 -3.362
C 1.350 -0.692 -0.167
H -2.424 4.924 0.892
H -1.150 -4.069 -3.223
C -1.945 4.034 1.304
C 3.388 -2.599 0.017
H -1.745 -2.668 -4.159
H -1.324 2.012 3.520
Cl -1.108 -1.917 1.799
H 0.991 0.865 -1.408
H -0.572 -0.467 3.508
H -1.376 0.765 -1.452
C 0.922 -2.700 -2.375
C -1.073 0.895 1.982
C -0.811 0.383 -0.600
H -1.788 4.354 -1.642
H 2.992 -2.799 -2.800
O 0.102 -2.419 -3.397
H -0.898 4.247 1.512
H 1.542 0.255 3.077
H -0.235 3.807 -0.983
H 3.627 -2.233 1.015
C -2.567 0.691 2.230
C -0.355 -0.401 2.444
P -2.150 2.689 0.071
H -3.120 0.065 1.521
C -0.847 1.431 0.548
O -3.106 1.204 3.184
N 1.675 0.060 1.040
H 2.652 0.305 1.103
H 4.286 -3.065 -0.388
O -0.604 1.875 2.886
C -1.206 -2.984 -3.274
H -1.124 2.810 -2.157
H 2.587 -3.334 0.076
H 1.491 -1.436 2.561
N 0.509 0.025 -1.107
H 0.116 1.940 0.582

Rotational constants (GHz): 0.332, 0.152, 0.141